**Computed tautomeric equilibria (isolated molecules, 298.15 K, ±0.5 kcal/mol)**

| tautomer A | tautomer B | ΔH (A to B) (kcal/mol) | ΔG (A to B) (kcal/mol) | B at equilibrium (%) |
| --- | --- | --- | --- | --- |
| CCC(C=O)Oc1ccccc1 | CCC(=CO)Oc1ccccc1 | 5.0 | 5.3 | <1 |
| C=COC(C#CC)C=CO | C=COC(C#CC)CC=O | -7.9 | -8.6 | >99 |
| CN(C)CNC(=O)OCN | CN(C)CN=C(O)OCN | 14.8 | 15.9 | <1 |